Computed deprotonation enthalpies of C1NC2CNC2CS1 (gas phase, 298.15 K, ±1.9 kJ/mol):

ion formed       atom  deprotonation enthalpy (kJ/mol)
C1NC2C[N-]C2CS1  N     1605.1